Calculated bonds broken and formed (gas phase, 298.15 K, bond dissociation enthalpies in kcal/mol, ±0.5 kcal/mol):

C[N+](C)([O-])CCF + CCl → CC[N+](C)(C)[O-] + FCCl
Broken: C-C in C[N+](C)([O-])CCF 93.0, C-Cl in CCl 83.6
Formed: C-C in CC[N+](C)(C)[O-] 91.0, C-Cl in FCCl 84.9
ΔH = 176.6 - 175.9 = 0.7 kcal/mol